# Calculated bond lengths and angles (isolated molecules, atoms numbered as in the SMILES, hydrogens last)

## OB(O)[C@H]1C[C@@H](C(F)F)C1

{"bond": "O1-B2", "length_angstrom": 1.359}
{"bond": "B2-O3", "length_angstrom": 1.365}
{"bond": "B2-C4", "length_angstrom": 1.582}
{"bond": "C4-C5", "length_angstrom": 1.564}
{"bond": "C5-C6", "length_angstrom": 1.547}
{"bond": "C6-C7", "length_angstrom": 1.497}
{"bond": "C7-F8", "length_angstrom": 1.357}
{"bond": "C7-F9", "length_angstrom": 1.376}
{"bond": "C6-C10", "length_angstrom": 1.545}
{"bond": "C10-C4", "length_angstrom": 1.563}
{"bond": "O1-H11", "length_angstrom": 0.959}
{"bond": "O3-H12", "length_angstrom": 0.956}
{"bond": "C4-H13", "length_angstrom": 1.090}
{"bond": "C5-H14", "length_angstrom": 1.087}
{"bond": "C5-H15", "length_angstrom": 1.090}
{"bond": "C6-H16", "length_angstrom": 1.089}
{"bond": "C7-H17", "length_angstrom": 1.089}
{"bond": "C10-H18", "length_angstrom": 1.086}
{"bond": "C10-H19", "length_angstrom": 1.089}

{"angle": "O1-B2-O3", "value_degrees": 114.9}
{"angle": "O1-B2-C4", "value_degrees": 122.0}
{"angle": "O3-B2-C4", "value_degrees": 123.1}
{"angle": "B2-C4-C5", "value_degrees": 115.6}
{"angle": "B2-C4-C10", "value_degrees": 116.1}
{"angle": "C5-C4-C10", "value_degrees": 89.0}
{"angle": "C4-C5-C6", "value_degrees": 90.2}
{"angle": "C5-C6-C7", "value_degrees": 115.0}
{"angle": "C5-C6-C10", "value_degrees": 90.3}
{"angle": "C7-C6-C10", "value_degrees": 115.4}
{"angle": "C6-C7-F8", "value_degrees": 110.6}
{"angle": "C6-C7-F9", "value_degrees": 110.4}
{"angle": "F8-C7-F9", "value_degrees": 106.2}
{"angle": "C6-C10-C4", "value_degrees": 90.3}

## CS(=O)(=O)[C@@H](C=O)OC(=O)c1nnn(CO)n1

{"bond": "C1-S2", "length_angstrom": 1.761}
{"bond": "S2=O3", "length_angstrom": 1.427}
{"bond": "S2=O4", "length_angstrom": 1.433}
{"bond": "S2-C5", "length_angstrom": 1.805}
{"bond": "C5-C6", "length_angstrom": 1.523}
{"bond": "C6=O7", "length_angstrom": 1.202}
{"bond": "C5-O8", "length_angstrom": 1.406}
{"bond": "O8-C9", "length_angstrom": 1.350}
{"bond": "C9=O10", "length_angstrom": 1.196}
{"bond": "C9-C11", "length_angstrom": 1.478}
{"bond": "C11:N12", "length_angstrom": 1.353}
{"bond": "N12:N13", "length_angstrom": 1.304}
{"bond": "N13:N14", "length_angstrom": 1.328}
{"bond": "N14-C15", "length_angstrom": 1.459}
{"bond": "C15-O16", "length_angstrom": 1.387}
{"bond": "N14:N17", "length_angstrom": 1.316}
{"bond": "N17:C11", "length_angstrom": 1.326}
{"bond": "C1-H18", "length_angstrom": 1.086}
{"bond": "C1-H19", "length_angstrom": 1.087}
{"bond": "C1-H20", "length_angstrom": 1.088}
{"bond": "C5-H21", "length_angstrom": 1.093}
{"bond": "C6-H22", "length_angstrom": 1.098}
{"bond": "C15-H23", "length_angstrom": 1.084}
{"bond": "C15-H24", "length_angstrom": 1.088}
{"bond": "O16-H25", "length_angstrom": 0.960}

{"angle": "C1-S2-O3", "value_degrees": 109.0}
{"angle": "C1-S2-O4", "value_degrees": 109.7}
{"angle": "C1-S2-C5", "value_degrees": 102.8}
{"angle": "O3-S2-O4", "value_degrees": 120.9}
{"angle": "O3-S2-C5", "value_degrees": 108.1}
{"angle": "O4-S2-C5", "value_degrees": 104.8}
{"angle": "S2-C5-C6", "value_degrees": 110.4}
{"angle": "S2-C5-O8", "value_degrees": 106.5}
{"angle": "C6-C5-O8", "value_degrees": 112.1}
{"angle": "C5-C6-O7", "value_degrees": 121.9}
{"angle": "C5-O8-C9", "value_degrees": 114.2}
{"angle": "O8-C9-O10", "value_degrees": 124.5}
{"angle": "O8-C9-C11", "value_degrees": 110.2}
{"angle": "O10-C9-C11", "value_degrees": 125.4}